A relaxed molecule: calculated positions (Å); atoms in no particular order

| atom | x (Å) | y (Å) | z (Å) |
| --- | --- | --- | --- |
| H1 | -2.950 | -0.709 | 0.643 |
| C2 | 0.034 | 1.732 | 0.791 |
| H3 | 0.408 | -1.237 | -1.783 |
| H4 | 2.944 | -2.219 | -2.254 |
| C5 | 0.266 | 0.401 | 0.431 |
| C6 | -1.246 | 2.194 | 1.058 |
| O7 | 2.026 | -2.167 | -2.534 |
| C8 | -2.293 | 1.293 | 0.986 |
| C9 | 1.300 | -1.743 | -1.409 |
| H10 | 2.403 | 0.623 | 0.675 |
| C11 | -0.818 | -0.480 | 0.384 |
| C12 | -2.105 | -0.038 | 0.665 |
| F13 | -3.534 | 1.723 | 1.252 |
| H14 | -1.438 | 3.221 | 1.326 |
| H15 | 0.871 | 2.415 | 0.856 |
| H16 | 0.996 | -2.605 | -0.803 |
| C17 | 1.665 | 0.011 | 0.158 |
| H18 | -0.666 | -1.524 | 0.161 |
| N19 | 2.140 | -0.893 | -0.601 |

Bonds of each atom but hydrogen, with their lengths:
C2: C5 1.398, C6 1.387, H15 1.082
C5: C2 1.398, C11 1.398, C17 1.478
C6: C2 1.387, C8 1.383, H14 1.079
O7: H4 0.961, C9 1.404
C8: C6 1.383, C12 1.382, F13 1.340
C9: H3 1.092, O7 1.404, H16 1.097, N19 1.443
C11: C5 1.398, C12 1.389, H18 1.078
C12: H1 1.079, C8 1.382, C11 1.389
F13: C8 1.340
C17: C5 1.478, H10 1.089, N19 1.272
N19: C9 1.443, C17 1.272

Double bond: C17=N19
Aromatic bonds: C2:C5, C2:C6, C5:C11, C6:C8, C8:C12, C11:C12

SMILES: OC/N=C\c1ccc(F)cc1

Atoms in the order of the SMILES: O7, C9, N19, C17, C5, C2, C6, C8, F13, C12, C11